**Computed reaction enthalpies from bond strengths (gas phase, 298.15 K, bond dissociation enthalpies in kcal/mol, ±0.7 kcal/mol)**

CS(=O)(=O)c1cc2ccc(C(=O)O)cc2o1 + hydrogen peroxide, OO -> CS(=O)(=O)c1cc2ccc(O)cc2o1 + O=C(O)O
Broken: C-C in CS(=O)(=O)c1cc2ccc(C(=O)O)cc2o1 106.9, O-O in hydrogen peroxide, OO 50.1
Formed: C-O in CS(=O)(=O)c1cc2ccc(O)cc2o1 111.5, C-O in O=C(O)O 111.2
ΔH = 157.0 - 222.7 = -65.7 kcal/mol